**Bond lengths and angles, computed (isolated molecules, atoms numbered as in the SMILES, hydrogens last)**

COC(=O)c1c[nH]c(F)c1

bond	length (Å)
C1-O2	1.430
O2-C3	1.345
C3=O4	1.208
C3-C5	1.463
C5:C6	1.373
C6:N7	1.368
N7:C8	1.364
C8-F9	1.325
C8:C10	1.358
C10:C5	1.432
C1-H11	1.087
C1-H12	1.084
C1-H13	1.087
C6-H14	1.074
N7-H15	1.003
C10-H16	1.073

angle	value (degrees)
C1-O2-C3	114.2
O2-C3-O4	123.4
O2-C3-C5	111.7
O4-C3-C5	124.9
C3-C5-C6	123.3
C3-C5-C10	128.3
C6-C5-C10	108.5
C5-C6-N7	107.5
C6-N7-C8	108.5
N7-C8-F9	118.5
N7-C8-C10	110.6
F9-C8-C10	130.9
C8-C10-C5	104.9

COC(=O)c1c[nH]c([N+](=O)[O-])c1/N=N/c1cccc(N)c1

bond	length (Å)
C1-O2	1.432
O2-C3	1.335
C3=O4	1.207
C3-C5	1.473
C5:C6	1.383
C6:N7	1.350
N7:C8	1.364
C8-N9	1.420
N9=O10	1.233
N9-O11	1.220
C8:C12	1.381
C12-N13	1.407
N13=N14	1.253
N14-C15	1.422
C15:C16	1.390
C16:C17	1.391
C17:C18	1.386
C18:C19	1.403
C19-N20	1.394
C19:C21	1.390
C12:C5	1.424
C21:C15	1.394
C1-H22	1.084
C1-H23	1.087
C1-H24	1.087
C6-H25	1.075
N7-H26	1.006
C16-H27	1.080
C17-H28	1.081
C18-H29	1.082
N20-H30	1.006
N20-H31	1.006
C21-H32	1.081

angle	value (degrees)
C1-O2-C3	114.6
O2-C3-O4	124.2
O2-C3-C5	112.6
O4-C3-C5	123.2
C3-C5-C6	121.6
C3-C5-C12	131.0
C6-C5-C12	107.3
C5-C6-N7	108.7
C6-N7-C8	109.0
N7-C8-N9	119.0
N7-C8-C12	109.3
N9-C8-C12	131.6
C8-N9-O10	116.3
C8-N9-O11	118.2

COC(=O)c1c[nH]cc1S(=O)(=O)CC#C[C@H]1CCCc2ccoc21

bond	length (Å)
C1-O2	1.432
O2-C3	1.344
C3=O4	1.207
C3-C5	1.465
C5:C6	1.376
C6:N7	1.363
N7:C8	1.361
C8:C9	1.372
C9-S10	1.739
S10=O11	1.428
S10=O12	1.435
S10-C13	1.797
C13-C14	1.451
C14#C15	1.206
C15-C16	1.467
C16-C17	1.544
C17-C18	1.528
C18-C19	1.532
C19-C20	1.496
C20:C21	1.437
C21:C22	1.358
C22:O23	1.360
O23:C24	1.361
C9:C5	1.430
C24-C16	1.494
C24:C20	1.355
C1-H25	1.084
C1-H26	1.087
C1-H27	1.087
C6-H28	1.075
N7-H29	1.005
C8-H30	1.074
C13-H31	1.089
C13-H32	1.091
C16-H33	1.092
C17-H34	1.093
C17-H35	1.089
C18-H36	1.093
C18-H37	1.090
C19-H38	1.093
C19-H39	1.092
C21-H40	1.077
C22-H41	1.075

angle	value (degrees)
C1-O2-C3	114.1
O2-C3-O4	123.4
O2-C3-C5	111.6
O4-C3-C5	125.0
C3-C5-C6	125.3
C3-C5-C9	128.0
C6-C5-C9	106.5
C5-C6-N7	108.1
C6-N7-C8	110.2
N7-C8-C9	107.6
C8-C9-S10	121.1
C8-C9-C5	107.6
S10-C9-C5	131.4
C9-S10-O11	111.0

COC(=O)c1c[nH]cc1[Si](C)(C)COC(F)(F)F

bond	length (Å)
C1-O2	1.431
O2-C3	1.344
C3=O4	1.212
C3-C5	1.460
C5:C6	1.377
C6:N7	1.359
N7:C8	1.372
C8:C9	1.376
C9-Si10	1.856
Si10-C11	1.861
Si10-C12	1.866
Si10-C13	1.889
C13-O14	1.452
O14-C15	1.332
C15-F16	1.340
C15-F17	1.325
C15-F18	1.340
C9:C5	1.437
C1-H19	1.087
C1-H20	1.087
C1-H21	1.084
C6-H22	1.075
N7-H23	1.003
C8-H24	1.076
C11-H25	1.091
C11-H26	1.091
C11-H27	1.088
C12-H28	1.090
C12-H29	1.091
C12-H30	1.091
C13-H31	1.092
C13-H32	1.089

angle	value (degrees)
C1-O2-C3	114.3
O2-C3-O4	122.9
O2-C3-C5	112.6
O4-C3-C5	124.6
C3-C5-C6	125.9
C3-C5-C9	125.5
C6-C5-C9	108.6
C5-C6-N7	107.3
C6-N7-C8	109.8
N7-C8-C9	109.2
C8-C9-Si10	124.2
C8-C9-C5	105.1
Si10-C9-C5	130.7
C9-Si10-C11	113.0

COC(=O)c1c[nH]nc1S(C)(=O)=O

bond	length (Å)
C1-O2	1.432
O2-C3	1.328
C3=O4	1.208
C3-C5	1.470
C5:C6	1.378
C6:N7	1.344
N7:N8	1.344
N8:C9	1.326
C9-S10	1.773
S10-C11	1.762
S10=O12	1.430
S10=O13	1.430
C9:C5	1.416
C1-H14	1.083
C1-H15	1.087
C1-H16	1.087
C6-H17	1.075
N7-H18	1.004
C11-H19	1.085
C11-H20	1.088
C11-H21	1.085

angle	value (degrees)
C1-O2-C3	115.2
O2-C3-O4	125.1
O2-C3-C5	111.5
O4-C3-C5	123.5
C3-C5-C6	123.8
C3-C5-C9	132.2
C6-C5-C9	104.0
C5-C6-N7	106.6
C6-N7-N8	113.3
N7-N8-C9	104.2
N8-C9-S10	118.6
N8-C9-C5	111.8
S10-C9-C5	129.6
C9-S10-C11	102.2

COC(=O)c1cc(B(O)O)c(N(C)C)c2cnoc12

bond	length (Å)
C1-O2	1.432
O2-C3	1.342
C3=O4	1.204
C3-C5	1.483
C5:C6	1.386
C6:C7	1.413
C7-B8	1.577
B8-O9	1.354
B8-O10	1.364
C7:C11	1.394
C11-N12	1.441
N12-C13	1.463
N12-C14	1.463
C11:C15	1.407
C15:C16	1.433
C16:N17	1.300
N17:O18	1.401
O18:C19	1.344
C19:C5	1.401
C19:C15	1.392
C1-H20	1.087
C1-H21	1.087
C1-H22	1.084
C6-H23	1.080
O9-H24	0.980
O10-H25	0.959
C13-H26	1.095
C13-H27	1.088
C13-H28	1.089
C14-H29	1.095
C14-H30	1.089
C14-H31	1.088
C16-H32	1.077

angle	value (degrees)
C1-O2-C3	114.0
O2-C3-O4	123.7
O2-C3-C5	111.9
O4-C3-C5	124.4
C3-C5-C6	122.9
C3-C5-C19	121.4
C6-C5-C19	115.6
C5-C6-C7	123.8
C6-C7-B8	118.4
C6-C7-C11	119.0
B8-C7-C11	122.5
C7-B8-O9	122.3
C7-B8-O10	117.2
O9-B8-O10	120.5